**Tautomers, calculated (gas phase, 298.15 K, ±2 kJ/mol)**

tautomer A	tautomer B	ΔH (A to B) (kJ/mol)	ΔG (A to B) (kJ/mol)
NCC(=O)C(=O)Cc1ccco1	N=CC(=O)C(O)Cc1ccco1	24	31
NCC(=O)C(=O)Cc1ccco1	NC=C(O)C(=O)Cc1ccco1	-27	-21
NCC(=O)C(=O)Cc1ccco1	N=CC(O)C(O)=Cc1ccco1	29	36
NCC(=O)C(=O)Cc1ccco1	NC=C(O)C(O)=Cc1ccco1	17	23